Conformers (calculated, gas phase, atoms numbered as in the SMILES, hydrogens last, ±0.4 kJ/mol)

C#C[C@@H]1C[C@@](CC)(OC(F)(F)F)[C@@H](CC)C[C@H](O)CS1

conformer: shape | ΔE (kJ/mol)
1: C4-C5-C6-C7 -62°; C4-C5-O8-C9 -81°; C5-O8-C9-F10 49°; C5-C13-C14-C15 64°; C16-C17-O18-H39 -82° | 0.00
2: C4-C5-C6-C7 -57°; C4-C5-O8-C9 -77°; C5-O8-C9-F10 44°; C5-C13-C14-C15 -161°; C16-C17-O18-H39 170° | 4.41
3: C4-C5-C6-C7 -63°; C4-C5-O8-C9 -79°; C5-O8-C9-F10 46°; C5-C13-C14-C15 -167°; C16-C17-O18-H39 179° | 5.97
4: C4-C5-C6-C7 -57°; C4-C5-O8-C9 -77°; C5-O8-C9-F10 164°; C5-C13-C14-C15 -159°; C16-C17-O18-H39 -60° | 7.74
5: C4-C5-C6-C7 -62°; C4-C5-O8-C9 -81°; C5-O8-C9-F10 166°; C5-C13-C14-C15 -77°; C16-C17-O18-H39 56° | 8.81

C#C[C@@H]1C[C@@](CC)(OC(F)(F)F)[C@H](CC)C[C@H](O)CS1

1: C4-C5-C6-C7 -72°; C4-C5-O8-C9 50°; C5-O8-C9-F10 174°; C5-C13-C14-C15 168°; C16-C17-O18-H39 -63° | 0.00
2: C4-C5-C6-C7 164°; C4-C5-O8-C9 55°; C5-O8-C9-F10 55°; C5-C13-C14-C15 162°; C16-C17-O18-H39 -64° | 4.77
3: C4-C5-C6-C7 -71°; C4-C5-O8-C9 49°; C5-O8-C9-F10 53°; C5-C13-C14-C15 66°; C16-C17-O18-H39 -61° | 7.40
4: C4-C5-C6-C7 -179°; C4-C5-O8-C9 -70°; C5-O8-C9-F10 168°; C5-C13-C14-C15 157°; C16-C17-O18-H39 52° | 8.23
5: C4-C5-C6-C7 -64°; C4-C5-O8-C9 -78°; C5-O8-C9-F10 -76°; C5-C13-C14-C15 -84°; C16-C17-O18-H39 52° | 10.43

C#C[C@@H]1C[C@@H](CCNC)[C@H]2CCCN[C@@]12Br

1: C4-C5-C6-C7 -72°; C5-C6-C7-N8 178°; C6-C7-N8-C9 177° | 0.00
2: C4-C5-C6-C7 -59°; C5-C6-C7-N8 -61°; C6-C7-N8-C9 -179° | 1.82
3: C4-C5-C6-C7 -65°; C5-C6-C7-N8 -178°; C6-C7-N8-C9 178° | 2.30
4: C4-C5-C6-C7 -169°; C5-C6-C7-N8 180°; C6-C7-N8-C9 178° | 2.54
5: C4-C5-C6-C7 -170°; C5-C6-C7-N8 63°; C6-C7-N8-C9 180° | 2.97